Enthalpies of homolysis, computed (gas phase, 298.15 K, from a machine-learned potential, ±0.5 kcal/mol)

NCC1C=CC=CC=C1:

bond: radicals formed | enthalpy of homolysis (kcal/mol)
- C-N: [NH2] + [CH2]C1C=CC=CC=C1 | 86.3
- C-C: [CH2]N + [CH]1C=CC=CC=C1 | 56.7
- N-H: [NH]CC1C=CC=CC=C1 + [H] | 100.7
- C-H: N[CH]C1C=CC=CC=C1 + [H] | 92.3
- C-H: NC[C]1C=CC=CC=C1 + [H] | 73.9
- C-H: NCC1[C]=CC=CC=C1 + [H] | 109.0
- C-H: NCC1C=[C]C=CC=C1 + [H] | 107.1
- C-H: NCC1C=C[C]=CC=C1 + [H] | 108.2

CSCC=CN[N+](=O)[O-]:

- C-S: [CH3] + O=[N+]([O-])NC=CC[S] | 75.4
- C-S: C[S] + [CH2]C=CN[N+](=O)[O-] | 57.9
- C-C: [CH2]SC + [CH]=CN[N+](=O)[O-] | 97.1
- C-N: [CH]=CCSC + [NH][N+](=O)[O-] | 104.4
- C-H: [CH2]SCC=CN[N+](=O)[O-] + [H] | 95.2
- C-H: CS[CH]C=CN[N+](=O)[O-] + [H] | 82.2
- C-H: CSC[C]=CN[N+](=O)[O-] + [H] | 109.8
- C-H: CSCC=[C]N[N+](=O)[O-] + [H] | 110.4
- N-H: CSCC=C[N][N+](=O)[O-] + [H] | 86.8
- N-N: CSCC=C[NH] + O=[N+][O-] | 34.9

CNS(=O)(=O)CC#N:

- C-N: [CH3] + N#CCS([NH])(=O)=O | 90.4
- N-S: C[NH] + N#CC[S](=O)=O | 77.8
- C-S: CN[S](=O)=O + [CH2]C#N | 62.4
- C-C: [CH2]S(=O)(=O)NC + [C]#N | 118.2
- C-H: [CH2]NS(=O)(=O)CC#N + [H] | 96.1
- N-H: C[N]S(=O)(=O)CC#N + [H] | 101.9
- C-H: CNS(=O)(=O)[CH]C#N + [H] | 95.4

C=CCCC(C=C)C=O:

- C-C: [CH]=C + [CH2]CC(C=C)C=O | 100.4
- C-C: [CH2]C=C + [CH2]C(C=C)C=O | 75.4
- C-C: [CH2]CC=C + C=C[CH]C=O | 69.5
- C-C: C=CCC[CH]C=O + [CH]=C | 90.1
- C-C: C=C[CH]CCC=C + [CH]=O | 68.7
- C-H: [CH]=CCCC(C=C)C=O + [H] | 111.0
- C-H: C=[C]CCC(C=C)C=O + [H] | 107.6
- C-H: C=C[CH]CC(C=C)C=O + [H] | 86.0
- C-H: C=CC[CH]C(C=C)C=O + [H] | 99.8
- C-H: C=CCC[C](C=C)C=O + [H] | 78.4
- C-H: C=[C]C(C=O)CCC=C + [H] | 108.1
- C-H: [CH]=CC(C=O)CCC=C + [H] | 111.1
- C-H: C=CCCC([C]=O)C=C + [H] | 89.0